Calculated positions (Å), relaxed molecules. Atoms in the order of the SMILES, hydrogens last

# C=C[C@@H](OC/C=C/OC)C(=O)OC

{"atoms": ["C", "C", "C", "O", "C", "C", "C", "O", "C", "C", "O", "O", "C", "H", "H", "H", "H", "H", "H", "H", "H", "H", "H", "H", "H", "H", "H"],
 "positions": [[-2.787, -2.684, 0.744], [-2.364, -1.45, 1.001], [-0.973, -0.962, 0.704], [-0.213, -1.983, 0.134], [1.191, -1.838, 0.359], [1.766, -0.615, -0.272], [2.244, 0.382, 0.477], [2.743, 1.563, 0.056], [2.73, 1.766, -1.349], [-1.084, 0.256, -0.215], [-0.923, 0.267, -1.403], [-1.439, 1.332, 0.507], [-1.62, 2.527, -0.261], [-3.799, -2.976, 0.979], [-2.128, -3.413, 0.298], [-3.023, -0.712, 1.442], [-0.518, -0.608, 1.637], [1.387, -1.835, 1.437], [1.622, -2.743, -0.065], [1.713, -0.546, -1.348], [2.272, 0.319, 1.557], [3.123, 2.763, -1.514], [3.362, 1.031, -1.848], [1.715, 1.691, -1.74], [-1.946, 3.282, 0.446], [-2.368, 2.371, -1.033], [-0.681, 2.818, -0.724]]}

Angles: C1–C2–C3 124°, C2–C3–O4 110°, C2–C3–C10 108°, O4–C3–C10 112°, C3–O4–C5 113°, O4–C5–C6 113°, C5–C6–C7 121°, C6–C7–O8 128°, C7–O8–C9 116°, C3–C10–O11 126°, C3–C10–O12 110°, O11–C10–O12 124°, C10–O12–C13 114°

C3 [C@@H]: H17, O4, C10 clockwise seen from C2
C6=C7 E: C5 and O8 on opposite sides

# N#CCC(=O)CC(=O)[N+](=O)[O-]

{"atoms": ["N", "C", "C", "C", "O", "C", "C", "O", "N", "O", "O", "H", "H", "H", "H"],
 "positions": [[-2.897, -1.706, 0.849], [-1.82, -1.796, 0.439], [-0.461, -1.832, -0.091], [-0.054, -0.52, -0.744], [0.643, -0.5, -1.725], [-0.54, 0.771, -0.103], [0.53, 1.814, -0.208], [0.516, 2.872, -0.721], [1.842, 1.371, 0.521], [2.78, 2.128, 0.472], [1.791, 0.288, 1.095], [0.237, -2.004, 0.732], [-0.347, -2.634, -0.816], [-0.806, 0.619, 0.942], [-1.414, 1.133, -0.641]]}

Angles: N1–C2–C3 177°, C2–C3–C4 113°, C3–C4–O5 121°, C3–C4–C6 118°, O5–C4–C6 121°, C4–C6–C7 109°, C6–C7–O8 130°, C6–C7–N9 112°, O8–C7–N9 118°, C7–N9–O10 117°, C7–N9–O11 116°, O10–N9–O11 127°